Computed bonds broken and formed (gas phase, 298.15 K, bond dissociation enthalpies in kcal/mol, from a machine-learned potential, ±0.6 kcal/mol)

CCC=C(c1ccc(F)cc1)C1CC1 + CCl → CC=C(c1ccc(F)cc1)C1CC1 + CCCl; broken C-C in CCC=C(c1ccc(F)cc1)C1CC1 99.4, C-Cl in CCl 83.6; formed C-C in CC=C(c1ccc(F)cc1)C1CC1 100.4, C-Cl in CCCl 84.7; ΔH 183.0 - 185.1 = -2.1 kcal/mol